Calculated bond lengths and angles (isolated molecules, atoms numbered as in the SMILES, hydrogens last):

C#CO/N=C\[C@@H]1C[C@H]2CCC[C@@]2(OCc2nnno2)C1:

bond: length (Å)
C1#C2: 1.202
C2-O3: 1.307
O3-N4: 1.454
N4=C5: 1.275
C5-C6: 1.500
C6-C7: 1.531
C7-C8: 1.539
C8-C9: 1.535
C9-C10: 1.531
C10-C11: 1.529
C11-C12: 1.531
C12-O13: 1.433
O13-C14: 1.408
C14-C15: 1.486
C15:N16: 1.296
N16:N17: 1.380
N17:N18: 1.247
N18:O19: 1.423
C12-C20: 1.532
C20-C6: 1.535
C12-C8: 1.554
O19:C15: 1.322

angle: value (degrees)
C1-C2-O3: 176.2
C2-O3-N4: 110.0
O3-N4-C5: 108.6
N4-C5-C6: 127.2
C5-C6-C7: 112.0
C5-C6-C20: 110.9
C7-C6-C20: 101.2
C6-C7-C8: 105.1
C7-C8-C9: 115.3
C7-C8-C12: 105.6
C9-C8-C12: 105.7
C8-C9-C10: 104.3
C9-C10-C11: 103.0
C10-C11-C12: 103.3

C#CO/N=C/[C@@H]1CCCC[C@H]1C(=O)Oc1cccnc1:

bond: length (Å)
C1#C2: 1.202
C2-O3: 1.307
O3-N4: 1.443
N4=C5: 1.270
C5-C6: 1.495
C6-C7: 1.534
C7-C8: 1.524
C8-C9: 1.524
C9-C10: 1.523
C10-C11: 1.535
C11-C12: 1.507
C12=O13: 1.200
C12-O14: 1.359
O14-C15: 1.391
C15:C16: 1.381
C16:C17: 1.389
C17:C18: 1.389
C18:N19: 1.336
N19:C20: 1.333
C11-C6: 1.528
C20:C15: 1.388

angle: value (degrees)
C1-C2-O3: 177.1
C2-O3-N4: 109.7
O3-N4-C5: 109.0
N4-C5-C6: 119.6
C5-C6-C7: 109.7
C5-C6-C11: 113.0
C7-C6-C11: 110.7
C6-C7-C8: 111.3
C7-C8-C9: 110.9
C8-C9-C10: 110.9
C9-C10-C11: 111.1
C10-C11-C12: 108.8
C10-C11-C6: 110.5
C12-C11-C6: 110.7

C#CO/N=C\[C@@H]1CCCC[C@@H]1C(=O)Oc1cccnc1:

bond: length (Å)
C1#C2: 1.202
C2-O3: 1.306
O3-N4: 1.455
N4=C5: 1.275
C5-C6: 1.499
C6-C7: 1.530
C7-C8: 1.524
C8-C9: 1.525
C9-C10: 1.524
C10-C11: 1.535
C11-C12: 1.512
C12=O13: 1.201
C12-O14: 1.361
O14-C15: 1.389
C15:C16: 1.384
C16:C17: 1.387
C17:C18: 1.391
C18:N19: 1.335
N19:C20: 1.333
C11-C6: 1.539
C20:C15: 1.386

angle: value (degrees)
C1-C2-O3: 176.3
C2-O3-N4: 109.9
O3-N4-C5: 109.0
N4-C5-C6: 127.7
C5-C6-C7: 111.0
C5-C6-C11: 111.8
C7-C6-C11: 112.2
C6-C7-C8: 111.3
C7-C8-C9: 111.2
C8-C9-C10: 110.7
C9-C10-C11: 111.4
C10-C11-C12: 111.2
C10-C11-C6: 110.2
C12-C11-C6: 111.8